# Computed conformers (gas phase, atoms numbered as in the SMILES, hydrogens last, ±0.4 kJ/mol)

## C=C[C@@H]1O[C@@H]2OCCC[C@H]2C[C@H]1[C@](C)(NOC#N)c1ccsc1

conformer: shape | relative energy (kJ/mol)
1: C1-C2-C3-O4 -110°; C11-C12-C13-C14 74°; C12-C13-N15-O16 -50°; C13-N15-O16-C17 -123°; C12-C13-C19-C20 47°; C2 on C3 equatorial; O6 on C5 equatorial; C9 on C10 equatorial; C13 on C12 equatorial; O4 on C5 equatorial; C11 on C10 equatorial | 0.0
2: C1-C2-C3-O4 9°; C11-C12-C13-C14 71°; C12-C13-N15-O16 -172°; C13-N15-O16-C17 -118°; C12-C13-C19-C20 48°; C2 on C3 equatorial; O6 on C5 equatorial; C9 on C10 equatorial; C13 on C12 equatorial; O4 on C5 equatorial; C11 on C10 equatorial | 0.3
3: C1-C2-C3-O4 -114°; C11-C12-C13-C14 71°; C12-C13-N15-O16 -171°; C13-N15-O16-C17 -121°; C12-C13-C19-C20 -134°; C2 on C3 equatorial; O6 on C5 equatorial; C9 on C10 equatorial; C13 on C12 equatorial; O4 on C5 equatorial; C11 on C10 equatorial | 1.6
4: C1-C2-C3-O4 -115°; C11-C12-C13-C14 -168°; C12-C13-N15-O16 -178°; C13-N15-O16-C17 -116°; C12-C13-C19-C20 108°; C2 on C3 equatorial; O6 on C5 equatorial; C9 on C10 equatorial; C13 on C12 equatorial; O4 on C5 equatorial; C11 on C10 equatorial | 7.0
5: C1-C2-C3-O4 14°; C11-C12-C13-C14 -158°; C12-C13-N15-O16 -175°; C13-N15-O16-C17 -116°; C12-C13-C19-C20 101°; C2 on C3 equatorial; O6 on C5 equatorial; C9 on C10 equatorial; C13 on C12 equatorial; O4 on C5 equatorial; C11 on C10 equatorial | 8.0

## C=C[C@@H]1OC[C@@H](C(C)=O)[C@@H](C#N)[C@H]1C(=O)O

1: C1-C2-C3-O4 5°; C5-C6-C7-C8 -40°; C10-C13-C14-O15 116°; C13-C14-O16-H29 177°; C2 on C3 equatorial; C7 on C6 equatorial; C11 on C10 axial; C14 on C13 equatorial | 0.0
2: C1-C2-C3-O4 5°; C5-C6-C7-C8 172°; C10-C13-C14-O15 -73°; C13-C14-O16-H29 -175°; C2 on C3 equatorial; C7 on C6 equatorial; C11 on C10 axial; C14 on C13 equatorial | 2.9
3: C1-C2-C3-O4 -135°; C5-C6-C7-C8 -38°; C10-C13-C14-O15 100°; C13-C14-O16-H29 177°; C2 on C3 equatorial; C7 on C6 equatorial; C11 on C10 axial; C14 on C13 equatorial | 3.3
4: C1-C2-C3-O4 5°; C5-C6-C7-C8 -41°; C10-C13-C14-O15 -74°; C13-C14-O16-H29 -175°; C2 on C3 equatorial; C7 on C6 equatorial; C11 on C10 axial; C14 on C13 equatorial | 3.7
5: C1-C2-C3-O4 -135°; C5-C6-C7-C8 170°; C10-C13-C14-O15 101°; C13-C14-O16-H29 177°; C2 on C3 equatorial; C7 on C6 equatorial; C11 on C10 axial; C14 on C13 equatorial | 4.1

## C=C[C@@H]1OCC[C@H](C#N)N1C(=O)COB(O)n1nc(C#N)nc1Br

1: C1-C2-C3-O4 -112°; C7-N10-C11-O12 2°; N10-C11-C13-O14 -171°; C11-C13-O14-B15 -60°; C13-O14-B15-O16 -29° | 0.0
2: C1-C2-C3-O4 145°; C7-N10-C11-O12 176°; N10-C11-C13-O14 77°; C11-C13-O14-B15 68°; C13-O14-B15-O16 -6°; hydrogen bond O16-H···O12 1.94 Å | 1.8
3: C1-C2-C3-O4 -135°; C7-N10-C11-O12 179°; N10-C11-C13-O14 52°; C11-C13-O14-B15 92°; C13-O14-B15-O16 -2°; hydrogen bond O16-H···N18 2.25 Å | 3.8
4: C1-C2-C3-O4 131°; C7-N10-C11-O12 -4°; N10-C11-C13-O14 27°; C11-C13-O14-B15 69°; C13-O14-B15-O16 2° | 11.0
5: C1-C2-C3-O4 -25°; C7-N10-C11-O12 -10°; N10-C11-C13-O14 171°; C11-C13-O14-B15 131°; C13-O14-B15-O16 157° | 26.0

## C=C[C@@H]1OCC[C@@H]([Si](C)(C)C)[C@]1(F)[N+](=O)[O-]

1: C1-C2-C3-O4 -115°; C6-C7-Si8-C9 39°; C7-C12-N14-O15 -33°; C2 on C3 axial; Si8 on C7 equatorial; F13 on C12 axial; N14 on C12 equatorial | 0.0
2: C1-C2-C3-O4 -17°; C6-C7-Si8-C9 156°; C7-C12-N14-O15 153°; C2 on C3 axial; Si8 on C7 equatorial; F13 on C12 axial; N14 on C12 equatorial | 0.8
3: C1-C2-C3-O4 2°; C6-C7-Si8-C9 -38°; C7-C12-N14-O15 131°; C2 on C3 equatorial; Si8 on C7 axial; F13 on C12 equatorial; N14 on C12 axial | 3.6
4: C1-C2-C3-O4 3°; C6-C7-Si8-C9 169°; C7-C12-N14-O15 137° | 4.3
5: C1-C2-C3-O4 -134°; C6-C7-Si8-C9 -36°; C7-C12-N14-O15 -63°; C2 on C3 equatorial; Si8 on C7 axial; F13 on C12 equatorial; N14 on C12 axial | 6.8

## C=C[C@@H]1OCC[C@H]([Si](C)(C)C)[C@@]1(F)[N+](=O)[O-]

1: C1-C2-C3-O4 -133°; C6-C7-Si8-C9 51°; C7-C12-N14-O15 -118°; C2 on C3 equatorial; Si8 on C7 equatorial; F13 on C12 axial; N14 on C12 equatorial | 0.0
2: C1-C2-C3-O4 119°; C6-C7-Si8-C9 -73°; C7-C12-N14-O15 -112°; C2 on C3 equatorial; Si8 on C7 equatorial; F13 on C12 axial; N14 on C12 equatorial | 10.6
3: C1-C2-C3-O4 -9°; C6-C7-Si8-C9 -68°; C7-C12-N14-O15 62° | 21.1

## C=C[C@@H]1OCC[C@H]([Si](C)(C)C)[C@]1(F)[N+](=O)[O-]

1: C1-C2-C3-O4 5°; C6-C7-Si8-C9 63°; C7-C12-N14-O15 116°; C2 on C3 equatorial; Si8 on C7 equatorial; F13 on C12 equatorial; N14 on C12 axial | 0.0
2: C1-C2-C3-O4 -137°; C6-C7-Si8-C9 -58°; C7-C12-N14-O15 -68°; C2 on C3 equatorial; Si8 on C7 equatorial; F13 on C12 equatorial; N14 on C12 axial | 2.9
3: C1-C2-C3-O4 167°; C6-C7-Si8-C9 61°; C7-C12-N14-O15 -69°; C2 on C3 equatorial; Si8 on C7 equatorial; F13 on C12 equatorial; N14 on C12 axial | 7.4
4: C1-C2-C3-O4 -19°; C6-C7-Si8-C9 -158°; C7-C12-N14-O15 -142°; C2 on C3 axial; Si8 on C7 axial; F13 on C12 axial; N14 on C12 equatorial | 23.9